**Bond dissociation enthalpy by substituent (computed, gas phase, 298.15 K, ±2 kJ/mol)**

| substituent | molecule | product | bond dissociation enthalpy (kJ/mol) |
| --- | --- | --- | --- |
| formyl | CC(C)(C)c1ccccc1C=O | CC(C)(C)c1c[c]ccc1C=O + [H] | 470.3 |
| methoxycarbonyl | COC(=O)c1ccccc1C(C)(C)C | COC(=O)c1cc[c]cc1C(C)(C)C + [H] | 470.5 |
| carbamoyl | CC(C)(C)c1ccccc1C(N)=O | CC(C)(C)c1c[c]ccc1C(N)=O + [H] | 470.6 |
| isopropyl | CC(C)c1ccccc1C(C)(C)C | CC(C)c1cc[c]cc1C(C)(C)C + [H] | 470.8 |
| ethynyl | C#Cc1ccccc1C(C)(C)C | C#Cc1cc[c]cc1C(C)(C)C + [H] | 470.8 |
| dimethylamino | CN(C)c1ccccc1C(C)(C)C | CN(C)c1cc[c]cc1C(C)(C)C + [H] | 471.0 |
| methylsulfonyl | CC(C)(C)c1ccccc1S(C)(=O)=O | CC(C)(C)c1c[c]ccc1S(C)(=O)=O + [H] | 471.0 |
| cyano | CC(C)(C)c1ccccc1C#N | CC(C)(C)c1c[c]ccc1C#N + [H] | 471.4 |
| trifluoromethyl | CC(C)(C)c1ccccc1C(F)(F)F | CC(C)(C)c1c[c]ccc1C(F)(F)F + [H] | 471.4 |
| chloro | CC(C)(C)c1ccccc1Cl | CC(C)(C)c1c[c]ccc1Cl + [H] | 472.8 |
| mercapto | CC(C)(C)c1ccccc1S | CC(C)(C)c1c[c]ccc1S + [H] | 472.8 |
| amino | CC(C)(C)c1ccccc1N | CC(C)(C)c1c[c]ccc1N + [H] | 474.1 |